## Conformers, computed (isolated molecules, atoms numbered as in the SMILES, hydrogens last, ±0.4 kJ/mol)

### CC(=O)c1coc(C)n1

conformer: shape; ΔE (kJ/mol)
1: C1-C2-C4-C5 -180°; 0.00
2: C1-C2-C4-C5 0°; 12.94

### O=C[C@H](CO)CC(=O)O

conformer: shape | ΔE (kJ/mol)
1: O1-C2-C3-C4 132°; C2-C3-C4-O5 -43°; C3-C4-O5-H14 -56°; C2-C3-C6-C7 58°; C3-C6-C7-O8 37°; hydrogen bond O5-H···O8 1.84 Å | 0.00
2: O1-C2-C3-C4 5°; C2-C3-C4-O5 -65°; C3-C4-O5-H14 70°; C2-C3-C6-C7 -69°; C3-C6-C7-O8 -2°; hydrogen bond O5-H···O1 2.19 Å | 2.05
3: O1-C2-C3-C4 -7°; C2-C3-C4-O5 -67°; C3-C4-O5-H14 68°; C2-C3-C6-C7 54°; C3-C6-C7-O8 -48° | 4.15
4: O1-C2-C3-C4 123°; C2-C3-C4-O5 141°; C3-C4-O5-H14 56°; C2-C3-C6-C7 -175°; C3-C6-C7-O8 -11°; hydrogen bond O5-H···O8 1.91 Å | 4.84
5: O1-C2-C3-C4 1°; C2-C3-C4-O5 -63°; C3-C4-O5-H14 70°; C2-C3-C6-C7 -169°; C3-C6-C7-O8 -145°; hydrogen bond O5-H···O1 2.22 Å | 8.05

### CC#CCC(=C=O)C(C)(C)C

1: C3-C4-C5-C6 119°; C4-C5-C8-C9 -36° | 0.00
2: C3-C4-C5-C6 98°; C4-C5-C8-C9 53° | 0.05
3: C3-C4-C5-C6 108°; C4-C5-C8-C9 -52° | 0.39

### CP(C)[C@H](O)/C=C/C(=O)CN

1: C1-P2-C4-O5 -49°; P2-C4-O5-H19 63°; P2-C4-C6-C7 119°; C6-C7-C8-O9 -1°; C7-C8-C10-N11 179° | 0.00
2: C1-P2-C4-O5 -51°; P2-C4-O5-H19 64°; P2-C4-C6-C7 119°; C6-C7-C8-O9 180°; C7-C8-C10-N11 -179° | 1.93
3: C1-P2-C4-O5 52°; P2-C4-O5-H19 64°; P2-C4-C6-C7 120°; C6-C7-C8-O9 0°; C7-C8-C10-N11 172°; hydrogen bond N11-H···O9 2.18 Å | 2.63
4: C1-P2-C4-O5 79°; P2-C4-O5-H19 46°; P2-C4-C6-C7 112°; C6-C7-C8-O9 -180°; C7-C8-C10-N11 -177° | 2.80
5: C1-P2-C4-O5 -50°; P2-C4-O5-H19 178°; P2-C4-C6-C7 -109°; C6-C7-C8-O9 177°; C7-C8-C10-N11 179° | 5.69

### CP(C)[C@H](O)/C=C\C(=O)CN

1: C1-P2-C4-O5 -167°; P2-C4-O5-H19 -73°; P2-C4-C6-C7 88°; C6-C7-C8-O9 1°; C7-C8-C10-N11 -180°; hydrogen bond O5-H···O9 1.75 Å | 0.00
2: C1-P2-C4-O5 74°; P2-C4-O5-H19 51°; P2-C4-C6-C7 -95°; C6-C7-C8-O9 11°; C7-C8-C10-N11 178° | 1.10
3: C1-P2-C4-O5 47°; P2-C4-O5-H19 166°; P2-C4-C6-C7 -167°; C6-C7-C8-O9 -19°; C7-C8-C10-N11 180°; hydrogen bond O5-H···O9 1.94 Å | 2.50
4: C1-P2-C4-O5 -76°; P2-C4-O5-H19 -43°; P2-C4-C6-C7 -103°; C6-C7-C8-O9 15°; C7-C8-C10-N11 180° | 5.08
5: C1-P2-C4-O5 -67°; P2-C4-O5-H19 168°; P2-C4-C6-C7 -169°; C6-C7-C8-O9 -20°; C7-C8-C10-N11 -179°; hydrogen bond O5-H···O9 1.98 Å | 6.23

### OB(O)CBCF

1: H8-O1-B2-O3 1°; O1-B2-O3-H9 178°; O1-B2-C4-B5 -114°; B2-C4-B5-C6 -74°; C4-B5-C6-F7 1° | 0.00
2: H8-O1-B2-O3 180°; O1-B2-O3-H9 179°; O1-B2-C4-B5 -114°; B2-C4-B5-C6 -75°; C4-B5-C6-F7 -1° | 9.15
3: H8-O1-B2-O3 179°; O1-B2-O3-H9 -1°; O1-B2-C4-B5 -174°; B2-C4-B5-C6 -86°; C4-B5-C6-F7 -3° | 14.49